Conformers, computed (gas phase, atoms numbered as in the SMILES, hydrogens last, ±0.1 kcal/mol)

C[C@H](O)[C@H](O)c1ccc(C(F)(F)F)cc1

conformer,shape,relative energy (kcal/mol)
1,C1-C2-O3-H20 44°; C1-C2-C4-O5 62°; C2-C4-O5-H22 48°; C2-C4-C6-C7 105°; C8-C9-C10-F11 -151°; hydrogen bond O5-H···O3 2.21 Å,0.00
2,C1-C2-O3-H20 -178°; C1-C2-C4-O5 176°; C2-C4-O5-H22 -174°; C2-C4-C6-C7 76°; C8-C9-C10-F11 -42°,0.37
3,C1-C2-O3-H20 165°; C1-C2-C4-O5 63°; C2-C4-O5-H22 41°; C2-C4-C6-C7 -75°; C8-C9-C10-F11 153°; hydrogen bond O5-H···O3 2.22 Å,0.50
4,C1-C2-O3-H20 174°; C1-C2-C4-O5 -63°; C2-C4-O5-H22 -180°; C2-C4-C6-C7 79°; C8-C9-C10-F11 150°,1.10

C[C@H](O)[C@@H](O)c1ccc(C(F)(F)F)cc1

conformer,shape,relative energy (kcal/mol)
1,C1-C2-O3-H20 -171°; C1-C2-C4-O5 176°; C2-C4-O5-H22 -173°; C2-C4-C6-C7 104°; C8-C9-C10-F11 -27°; hydrogen bond O3-H···O5 2.19 Å,0.00
2,C1-C2-O3-H20 67°; C1-C2-C4-O5 176°; C2-C4-O5-H22 -44°; C2-C4-C6-C7 -80°; C8-C9-C10-F11 154°; hydrogen bond O5-H···O3 2.13 Å,0.58
3,C1-C2-O3-H20 170°; C1-C2-C4-O5 64°; C2-C4-O5-H22 35°; C2-C4-C6-C7 -109°; C8-C9-C10-F11 -133°; hydrogen bond O5-H···O3 2.19 Å,0.78
4,C1-C2-O3-H20 171°; C1-C2-C4-O5 64°; C2-C4-O5-H22 34°; C2-C4-C6-C7 -105°; C8-C9-C10-F11 -88°; hydrogen bond O5-H···O3 2.19 Å,0.81

C[C@H](O)[C@H](O)c1ccc(F)cc1

conformer,shape,relative energy (kcal/mol)
1,C1-C2-O3-H17 43°; C1-C2-C4-O5 62°; C2-C4-O5-H19 48°; C2-C4-C6-C7 -75°; hydrogen bond O5-H···O3 2.22 Å,0.00
2,C1-C2-O3-H17 -178°; C1-C2-C4-O5 176°; C2-C4-O5-H19 -170°; C2-C4-C6-C7 74°,0.04
3,C1-C2-O3-H17 177°; C1-C2-C4-O5 -62°; C2-C4-O5-H19 -177°; C2-C4-C6-C7 76°,0.62
4,C1-C2-O3-H17 65°; C1-C2-C4-O5 178°; C2-C4-O5-H19 -41°; C2-C4-C6-C7 78°; hydrogen bond O5-H···O3 2.15 Å,1.80
5,C1-C2-O3-H17 -170°; C1-C2-C4-O5 176°; C2-C4-O5-H19 69°; C2-C4-C6-C7 -94°; hydrogen bond O3-H···O5 2.26 Å,1.90

C[C@H](O)[C@@H](O)c1ccc(F)cc1

conformer,shape,relative energy (kcal/mol)
1,C1-C2-O3-H17 -170°; C1-C2-C4-O5 176°; C2-C4-O5-H19 -176°; C2-C4-C6-C7 105°; hydrogen bond O3-H···O5 2.18 Å,0.00
2,C1-C2-O3-H17 65°; C1-C2-C4-O5 176°; C2-C4-O5-H19 -44°; C2-C4-C6-C7 -78°; hydrogen bond O5-H···O3 2.13 Å,0.79
3,C1-C2-O3-H17 174°; C1-C2-C4-O5 63°; C2-C4-O5-H19 35°; C2-C4-C6-C7 -105°; hydrogen bond O5-H···O3 2.20 Å,1.00
4,C1-C2-O3-H17 -54°; C1-C2-C4-O5 -61°; C2-C4-O5-H19 -173°; C2-C4-C6-C7 -89°,2.06